Calculated heats of reaction (gas phase, 298.15 K, ±0.6 kcal/mol):

reaction: type | reaction enthalpy (kcal/mol) | ΔG (kcal/mol) | log10 K
CCC(C)OO + ClCl ⇌ CC(CCCl)OO + Cl: chlorination of a saturated carbon | -29.1 | -28.3 | 20.8
CCC(C)OO + CSC ⇌ CCC(C)O + CS(C)=O: oxidation of dimethyl sulfide by the hydroperoxide | -45.1 | -44.6 | 32.7
CCC(C)OO + C ⇌ CC + CCCOO: exchange of groups with methane | 6.4 | 5.4 | -3.9
CCC(C)OO + C ⇌ CCC + CCOO: exchange of groups with methane | 6.4 | 4.6 | -3.3
CCC(C)OO + [H][H] ⇌ CCC(C)O + O: reduction of the hydroperoxide with hydrogen | -75.6 | -77.6 | 56.9
CCC(C)OO + ClCl ⇌ CCC(CCl)OO + Cl: chlorination of a saturated carbon | -28.0 | -27.5 | 20.2
CCC(C)OO ⇌ CCC(C)=O + O: loss of water from the hydroperoxide | -62.6 | -74.1 | 54.3
CC(=O)OCN=CCN + [H][H] ⇌ CC(=O)OCNCCN: hydrogenation of the C=N bond | -25.0 | -15.9 | 11.6
CC(=O)OCN=CCN + C ⇌ CC + NCC=NCOC=O: exchange of groups with methane | 10.2 | 10.0 | -7.3
CC(=O)OCN=CCN + O ⇌ CC(=O)O + NCC=NCO: hydrolysis of the C(=O)-O bond | 2.7 | 1.0 | -0.7
CC(=O)OCN=CCN + ClCl ⇌ CC(=O)OCN=CC(N)Cl + Cl: chlorination of a saturated carbon | -33.9 | -32.9 | 24.1
CC(=O)OCN=CCN + ClCl ⇌ CC(=O)OC(Cl)N=CCN + Cl: chlorination of a saturated carbon | -29.3 | -28.7 | 21.0
CC(=O)OCN=CCN + C ⇌ C=NCOC(C)=O + CCN: exchange of groups with methane | 8.4 | 6.6 | -4.9